Tautomers, computed (isolated molecules, 298.15 K, ±0.3 kcal/mol):

| tautomer A | tautomer B | ΔH (A to B) (kcal/mol) | ΔG (A to B) (kcal/mol) |
| --- | --- | --- | --- |
| CSNC(N)=O | CSNC(=N)O | 15.4 | 15.5 |
| CSNC(N)=O | CSN=C(N)O | 13.6 | 13.8 |